## Effects of one substituent (computed, isolated molecules, 298.15 K, machine-learned potential, ±0.6 kcal/mol)

### Bond dissociation enthalpy

| substituent | molecule | product | bond dissociation enthalpy (kcal/mol) |
| --- | --- | --- | --- |
| dimethylamino | CN(C)c1cccc2ccc(C3CC3)cc12 | CN(C)c1c[c]cc2ccc(C3CC3)cc12 + [H] | 112.2 |
| isopropyl | CC(C)c1cccc2ccc(C3CC3)cc12 | CC(C)c1c[c]cc2ccc(C3CC3)cc12 + [H] | 112.5 |
| tert-butyl | CC(C)(C)c1cccc2ccc(C3CC3)cc12 | CC(C)(C)c1c[c]cc2ccc(C3CC3)cc12 + [H] | 112.6 |
| amino | Nc1cccc2ccc(C3CC3)cc12 | Nc1c[c]cc2ccc(C3CC3)cc12 + [H] | 112.6 |
| cyclopropyl | c1cc(C2CC2)c2cc(C3CC3)ccc2c1 | [c]1cc(C2CC2)c2cc(C3CC3)ccc2c1 + [H] | 112.6 |
| aminomethyl | NCc1cccc2ccc(C3CC3)cc12 | NCc1c[c]cc2ccc(C3CC3)cc12 + [H] | 112.7 |
| acetamido | CC(=O)Nc1cccc2ccc(C3CC3)cc12 | CC(=O)Nc1c[c]cc2ccc(C3CC3)cc12 + [H] | 112.7 |
| hydroxy | Oc1cccc2ccc(C3CC3)cc12 | Oc1c[c]cc2ccc(C3CC3)cc12 + [H] | 112.8 |
| hydroxymethyl | OCc1cccc2ccc(C3CC3)cc12 | OCc1c[c]cc2ccc(C3CC3)cc12 + [H] | 112.9 |
| mercapto | Sc1cccc2ccc(C3CC3)cc12 | Sc1c[c]cc2ccc(C3CC3)cc12 + [H] | 112.9 |
| carbamoyl | NC(=O)c1cccc2ccc(C3CC3)cc12 | NC(=O)c1c[c]cc2ccc(C3CC3)cc12 + [H] | 113.1 |
| acetoxy | CC(=O)Oc1cccc2ccc(C3CC3)cc12 | CC(=O)Oc1c[c]cc2ccc(C3CC3)cc12 + [H] | 113.1 |
| ethynyl | C#Cc1cccc2ccc(C3CC3)cc12 | C#Cc1c[c]cc2ccc(C3CC3)cc12 + [H] | 113.1 |
| fluoro | Fc1cccc2ccc(C3CC3)cc12 | Fc1c[c]cc2ccc(C3CC3)cc12 + [H] | 113.1 |
| acetyl | CC(=O)c1cccc2ccc(C3CC3)cc12 | CC(=O)c1c[c]cc2ccc(C3CC3)cc12 + [H] | 113.1 |
| methoxycarbonyl | COC(=O)c1cccc2ccc(C3CC3)cc12 | COC(=O)c1c[c]cc2ccc(C3CC3)cc12 + [H] | 113.2 |
| formyl | O=Cc1cccc2ccc(C3CC3)cc12 | O=Cc1c[c]cc2ccc(C3CC3)cc12 + [H] | 113.3 |
| methylsulfonyl | CS(=O)(=O)c1cccc2ccc(C3CC3)cc12 | CS(=O)(=O)c1c[c]cc2ccc(C3CC3)cc12 + [H] | 113.5 |
| trifluoromethyl | FC(F)(F)c1cccc2ccc(C3CC3)cc12 | FC(F)(F)c1c[c]cc2ccc(C3CC3)cc12 + [H] | 113.5 |
| nitro | O=[N+]([O-])c1cccc2ccc(C3CC3)cc12 | O=[N+]([O-])c1c[c]cc2ccc(C3CC3)cc12 + [H] | 113.8 |

| substituent | molecule | product | bond dissociation enthalpy (kcal/mol) |
| --- | --- | --- | --- |
| methoxy | COCNC(=O)c1cccc(-c2ccccc2)c1 | COCNC(=O)c1[c]c(-c2ccccc2)ccc1 + [H] | 110.5 |
| ethyl | CCCNC(=O)c1cccc(-c2ccccc2)c1 | CCCNC(=O)c1[c]c(-c2ccccc2)ccc1 + [H] | 110.6 |
| hydroxymethyl | O=C(NCCO)c1cccc(-c2ccccc2)c1 | O=C(NCCO)c1[c]c(-c2ccccc2)ccc1 + [H] | 110.6 |
| methyl | CCNC(=O)c1cccc(-c2ccccc2)c1 | CCNC(=O)c1[c]c(-c2ccccc2)ccc1 + [H] | 110.6 |
| H | CNC(=O)c1cccc(-c2ccccc2)c1 | CNC(=O)c1[c]c(-c2ccccc2)ccc1 + [H] | 110.6 |
| methylthio | CSCNC(=O)c1cccc(-c2ccccc2)c1 | CSCNC(=O)c1[c]c(-c2ccccc2)ccc1 + [H] | 110.6 |
| cyano | N#CCNC(=O)c1cccc(-c2ccccc2)c1 | N#CCNC(=O)c1[c]c(-c2ccccc2)ccc1 + [H] | 110.6 |
| chloro | O=C(NCCl)c1cccc(-c2ccccc2)c1 | O=C(NCCl)c1[c]c(-c2ccccc2)ccc1 + [H] | 110.6 |
| amino | NCNC(=O)c1cccc(-c2ccccc2)c1 | NCNC(=O)c1[c]c(-c2ccccc2)ccc1 + [H] | 110.7 |
| vinyl | C=CCNC(=O)c1cccc(-c2ccccc2)c1 | C=CCNC(=O)c1[c]c(-c2ccccc2)ccc1 + [H] | 110.7 |
| bromo | O=C(NCBr)c1cccc(-c2ccccc2)c1 | O=C(NCBr)c1[c]c(-c2ccccc2)ccc1 + [H] | 110.8 |
| ethynyl | C#CCNC(=O)c1cccc(-c2ccccc2)c1 | C#CCNC(=O)c1[c]c(-c2ccccc2)ccc1 + [H] | 110.8 |
| aminomethyl | NCCNC(=O)c1cccc(-c2ccccc2)c1 | NCCNC(=O)c1[c]c(-c2ccccc2)ccc1 + [H] | 110.9 |
| formyl | O=CCNC(=O)c1cccc(-c2ccccc2)c1 | O=CCNC(=O)c1[c]c(-c2ccccc2)ccc1 + [H] | 110.9 |
| mercapto | O=C(NCS)c1cccc(-c2ccccc2)c1 | O=C(NCS)c1[c]c(-c2ccccc2)ccc1 + [H] | 110.9 |
| hydroxy | O=C(NCO)c1cccc(-c2ccccc2)c1 | O=C(NCO)c1[c]c(-c2ccccc2)ccc1 + [H] | 111.1 |
| fluoro | O=C(NCF)c1cccc(-c2ccccc2)c1 | O=C(NCF)c1[c]c(-c2ccccc2)ccc1 + [H] | 114.2 |

### Hydrolysis of the C(=O)-O bond with O

| substituent | molecule | product | reaction enthalpy (kcal/mol) |
| --- | --- | --- | --- |
| carbamoyl | NC(=O)c1cccc(C(=O)OCO)c1 | NC(=O)c1cccc(C(=O)O)c1 + OCO | 3.5 |
| methoxy | COc1cccc(C(=O)OCO)c1 | COc1cccc(C(=O)O)c1 + OCO | 3.5 |
| chloro | O=C(OCO)c1cccc(Cl)c1 | O=C(O)c1cccc(Cl)c1 + OCO | 3.5 |
| acetyl | CC(=O)c1cccc(C(=O)OCO)c1 | CC(=O)c1cccc(C(=O)O)c1 + OCO | 3.6 |
| formyl | O=Cc1cccc(C(=O)OCO)c1 | O=Cc1cccc(C(=O)O)c1 + OCO | 3.6 |
| ethynyl | C#Cc1cccc(C(=O)OCO)c1 | C#Cc1cccc(C(=O)O)c1 + OCO | 3.6 |
| nitro | O=C(OCO)c1cccc([N+](=O)[O-])c1 | O=C(O)c1cccc([N+](=O)[O-])c1 + OCO | 3.6 |
| H | O=C(OCO)c1ccccc1 | O=C(O)c1ccccc1 + OCO | 3.6 |
| aminomethyl | NCc1cccc(C(=O)OCO)c1 | NCc1cccc(C(=O)O)c1 + OCO | 3.6 |
| isopropyl | CC(C)c1cccc(C(=O)OCO)c1 | CC(C)c1cccc(C(=O)O)c1 + OCO | 3.6 |
| amino | Nc1cccc(C(=O)OCO)c1 | Nc1cccc(C(=O)O)c1 + OCO | 3.6 |
| tert-butyl | CC(C)(C)c1cccc(C(=O)OCO)c1 | CC(C)(C)c1cccc(C(=O)O)c1 + OCO | 3.6 |
| bromo | O=C(OCO)c1cccc(Br)c1 | O=C(O)c1cccc(Br)c1 + OCO | 3.6 |
| fluoro | O=C(OCO)c1cccc(F)c1 | O=C(O)c1cccc(F)c1 + OCO | 3.6 |
| vinyl | C=Cc1cccc(C(=O)OCO)c1 | C=Cc1cccc(C(=O)O)c1 + OCO | 3.6 |
| ethyl | CCc1cccc(C(=O)OCO)c1 | CCc1cccc(C(=O)O)c1 + OCO | 3.6 |
| benzyl | O=C(OCO)c1cccc(Cc2ccccc2)c1 | O=C(O)c1cccc(Cc2ccccc2)c1 + OCO | 3.6 |
| phenyl | O=C(OCO)c1cccc(-c2ccccc2)c1 | O=C(O)c1cccc(-c2ccccc2)c1 + OCO | 3.6 |
| dimethylamino | CN(C)c1cccc(C(=O)OCO)c1 | CN(C)c1cccc(C(=O)O)c1 + OCO | 3.6 |
| methylsulfonyl | CS(=O)(=O)c1cccc(C(=O)OCO)c1 | CS(=O)(=O)c1cccc(C(=O)O)c1 + OCO | 3.7 |